Tautomeric equilibria, calculated (gas phase, 298.15 K, machine-learned potential, ±1.4 kJ/mol):

tautomer A	tautomer B	ΔH (A to B) (kJ/mol)	ΔG (A to B) (kJ/mol)
CC1NCOCC1C=O	CC1NCOCC1=CO	38.6	40.2
COCC(=O)CS	COCC(O)=CS	23.9	25.3
COCC(=O)CS	COCC(O)C=S	46.6	48.9
COCC(=O)CS	COC=C(O)CS	28.6	28.6
CSc1ccc(O)s1	CSC1=CCC(=O)S1	-20.5	-20.6
O=[N+]([O-])CSCO	[O-][N+](O)=CSCO	51.7	49.4
O=CC1CNC1=O	O=C1NCC1=CO	26.6	28.4
O=CC1CNC1=O	O=CC1CN=C1O	69.9	71.2
O=CC1CNC1=O	O=CC1=C(O)NC1	83.3	86.5
O=CC1CNC1=O	OC=C1CN=C1O	97.9	100.2
O=CCN=CCCO	OC=CN=CCCO	11.4	12.3
CC(=O)N(C)CC(N)=O	CC(=O)N(C)C=C(N)O	87.5	89.8
CC(=O)N(C)CC(N)=O	CC(=O)N(C)CC(=N)O	56.1	55.7
CC(=O)N(C)CC(N)=O	C=C(O)N(C)CC(=N)O	154.4	157.0
CC(=O)N(C)CC(N)=O	C=C(O)N(C)C=C(N)O	194.8	195.1